## Conformers, calculated (isolated molecules, atoms numbered as in the SMILES, hydrogens last, ±0.004 eV)

### CC(C)(C)NC[C@@H]1[C@@H](C=O)[C@H](C(=O)O)CN1C(F)F

conformer,shape,energy above the lowest (eV)
1,C1-C2-N5-C6 -169°; C2-N5-C6-C7 -166°; N5-C6-C7-C8 63°; C7-C8-C9-O10 -29°; C8-C11-C12-O13 124°; hydrogen bond O14-H···N5 1.77 Å,0.000
2,C1-C2-N5-C6 52°; C2-N5-C6-C7 176°; N5-C6-C7-C8 179°; C7-C8-C9-O10 147°; C8-C11-C12-O13 -110°; hydrogen bond O14-H···O10 1.92 Å,0.107
3,C1-C2-N5-C6 170°; C2-N5-C6-C7 168°; N5-C6-C7-C8 -56°; C7-C8-C9-O10 62°; C8-C11-C12-O13 -126°,0.118
4,C1-C2-N5-C6 -51°; C2-N5-C6-C7 -177°; N5-C6-C7-C8 -167°; C7-C8-C9-O10 -7°; C8-C11-C12-O13 -127°,0.144
5,C1-C2-N5-C6 172°; C2-N5-C6-C7 165°; N5-C6-C7-C8 50°; C7-C8-C9-O10 -18°; C8-C11-C12-O13 11°,0.157

### CC(C)(C)NC[C@@H]1[C@H](C=O)[C@@H](C(=O)O)CN1C(F)F

conformer,shape,energy above the lowest (eV)
1,C1-C2-N5-C6 -54°; C2-N5-C6-C7 -175°; N5-C6-C7-C8 52°; C7-C8-C9-O10 66°; C8-C11-C12-O13 113°,0.000
2,C1-C2-N5-C6 175°; C2-N5-C6-C7 161°; N5-C6-C7-C8 -55°; C7-C8-C9-O10 -134°; C8-C11-C12-O13 113°; hydrogen bond O14-H···O10 1.79 Å,0.041
3,C1-C2-N5-C6 -178°; C2-N5-C6-C7 -167°; N5-C6-C7-C8 -179°; C7-C8-C9-O10 -134°; C8-C11-C12-O13 111°; hydrogen bond O14-H···O10 1.88 Å,0.121
4,C1-C2-N5-C6 -60°; C2-N5-C6-C7 -170°; N5-C6-C7-C8 -179°; C7-C8-C9-O10 -112°; C8-C11-C12-O13 10°,0.125

### CC(C)(C)NC[C@@H]1[C@H](C=O)[C@H](C(=O)O)CN1C(F)F

conformer,shape,energy above the lowest (eV)
1,C1-C2-N5-C6 67°; C2-N5-C6-C7 -176°; N5-C6-C7-C8 68°; C7-C8-C9-O10 89°; C8-C11-C12-O13 16°,0.000
2,C1-C2-N5-C6 -177°; C2-N5-C6-C7 -179°; N5-C6-C7-C8 65°; C7-C8-C9-O10 -112°; C8-C11-C12-O13 44°,0.067
3,C1-C2-N5-C6 -55°; C2-N5-C6-C7 -177°; N5-C6-C7-C8 62°; C7-C8-C9-O10 115°; C8-C11-C12-O13 59°,0.102
4,C1-C2-N5-C6 -53°; C2-N5-C6-C7 -179°; N5-C6-C7-C8 -170°; C7-C8-C9-O10 98°; C8-C11-C12-O13 -8°,0.137